Vibrations, computed (isolated molecules, harmonic)

**O=C(CCF)O/N=C/[N+](=O)[O-], C4H5FN2O4**

Frequencies (harmonic, cm-1): 29, 70, 78, 93, 109, 147, 174, 276, 280, 323, 384, 485, 549, 613, 647, 719, 782, 806, 884, 918, 994, 1051, 1069, 1096, 1101, 1156, 1237, 1285, 1317, 1348, 1386, 1444, 1462, 1528, 1611, 1675, 1856, 3078, 3086, 3119, 3146, 3226
Zero-point energy: 66.7 kcal/mol
Entropy at 298.15 K (vibrations below 60 cm^-1 counted as 60): 443.4 J/(mol K)
Rotational constants (GHz): 2.154, 0.452, 0.375

**O=C(CCF)O/N=C\[N+](=O)[O-], C4H5FN2O4**

Frequencies (harmonic, cm-1): 8, 21, 36, 89, 98, 140, 196, 281, 300, 359, 469, 515, 569, 605, 621, 691, 814, 836, 888, 920, 939, 1007, 1036, 1075, 1113, 1147, 1246, 1289, 1302, 1400, 1403, 1435, 1458, 1516, 1616, 1685, 1873, 3062, 3080, 3128, 3143, 3256
Zero-point energy: 66.7 kcal/mol
Entropy at 298.15 K (vibrations below 60 cm^-1 counted as 60): 443.1 J/(mol K)
Rotational constants (GHz): 2.315, 0.510, 0.475

**O=C(CCF)O/N=C\c1ccco1, C8H8FNO3**

Frequencies (harmonic, cm-1): 22, 63, 74, 103, 114, 138, 145, 205, 252, 276, 384, 510, 528, 556, 574, 607, 652, 678, 770, 807, 812, 854, 895, 902, 905, 929, 970, 992, 1045, 1062, 1096, 1103, 1116, 1170, 1194, 1234, 1235, 1274, 1313, 1337, 1362, 1423, 1442, 1464, 1517, 1527, 1609, 1682, 1822, 3080, 3087, 3121, 3147, 3194, 3267, 3290, 3298
Zero-point energy: 97.5 kcal/mol
Entropy at 298.15 K (vibrations below 60 cm^-1 counted as 60): 461.2 J/(mol K)
Rotational constants (GHz): 2.788, 0.296, 0.269

**O=C(CCO)O/N=C/CCl, C5H8ClNO3**

Frequencies (harmonic, cm-1): 22, 42, 62, 98, 117, 161, 227, 259, 281, 357, 418, 473, 514, 546, 587, 699, 759, 870, 891, 911, 956, 986, 992, 1078, 1107, 1117, 1150, 1214, 1224, 1265, 1283, 1358, 1393, 1404, 1436, 1456, 1484, 1513, 1691, 1828, 3033, 3058, 3099, 3107, 3115, 3145, 3175, 3804
Zero-point energy: 85.4 kcal/mol
Entropy at 298.15 K (vibrations below 60 cm^-1 counted as 60): 442.9 J/(mol K)
Rotational constants (GHz): 4.977, 0.323, 0.316